## Calculated reaction energies (gas phase, 298.15 K, from a machine-learned potential, ±0.8 kcal/mol)

reaction: ΔH (kcal/mol)
O=CC(Cl)NC(=O)c1ccccc1 + ClCl → O=CC(Cl)NC(=O)c1ccc(Cl)cc1 + Cl: -29.0
O=CC(Cl)NC(=O)c1ccccc1 + OO → O=C(NC(Cl)C(=O)O)c1ccccc1 + O: -85.8
O=CC(Cl)NC(=O)c1ccccc1 + O[N+](=O)[O-] → O=CC(Cl)NC(=O)c1cccc([N+](=O)[O-])c1 + O: -29.1
O=CC(Cl)NC(=O)c1ccccc1 + O → NC(Cl)C=O + O=C(O)c1ccccc1: 1.6
O=CC(Cl)NC(=O)c1ccccc1 + O → O=C(NC(Cl)C(O)O)c1ccccc1: -8.6
O=CC(Cl)NC(=O)c1ccccc1 + NO → O=C(NC(Cl)C=NO)c1ccccc1 + O: -12.8
O=CC(Cl)NC(=O)c1ccccc1 + [H][H] → O=C(NC(Cl)CO)c1ccccc1: -21.9
O=CC(Cl)NC(=O)c1ccccc1 + C → Cc1ccccc1 + O=CNC(Cl)C=O: 11.5
O=C(Cc1ccccc1)OO[N+](=O)[O-] + ClCl → O=C(Cc1cccc(Cl)c1)OO[N+](=O)[O-] + Cl: -28.6
O=C(Cc1ccccc1)OO[N+](=O)[O-] + O[N+](=O)[O-] → O=C(Cc1cccc([N+](=O)[O-])c1)OO[N+](=O)[O-] + O: -29.5
O=C(Cc1ccccc1)OO[N+](=O)[O-] + ClCl → O=C(OO[N+](=O)[O-])C(Cl)c1ccccc1 + Cl: -23.9
O=C(Cc1ccccc1)OO[N+](=O)[O-] + ClCl → O=C(Cc1ccc(Cl)cc1)OO[N+](=O)[O-] + Cl: -29.0
O=C(Cc1ccccc1)OO[N+](=O)[O-] + C → CC(=O)OO[N+](=O)[O-] + Cc1ccccc1: 1.4
O=C(Cc1ccccc1)OO[N+](=O)[O-] + O[N+](=O)[O-] → O=C(Cc1ccccc1[N+](=O)[O-])OO[N+](=O)[O-] + O: -28.3
O=C(Cc1ccccc1)OO[N+](=O)[O-] + C → CCc1ccccc1 + O=COO[N+](=O)[O-]: 10.2
NC1NCCO1 + ClCl → NC1NC(Cl)CO1 + Cl: -35.3
NC1NCCO1 + ClCl → NC1(Cl)NCCO1 + Cl: -37.0